Conformers, calculated (gas phase, atoms numbered as in the SMILES, hydrogens last, from a machine-learned potential, ±0.1 kcal/mol)

NCc1nsnc1F:

conformer,shape,energy above the lowest (kcal/mol)
1,H9-N1-C2-C3 58°; N1-C2-C3-N4 0°,0.00
2,H9-N1-C2-C3 -63°; N1-C2-C3-N4 70°,0.93

CP(C)c1cnon1:

conformer,shape,energy above the lowest (kcal/mol)
1,C1-P2-C4-C5 175°,0.00
2,C1-P2-C4-C5 50°,1.23

CP(C)[C@@H](O)C[Si](C)(C)C:

conformer,shape,energy above the lowest (kcal/mol)
1,C1-P2-C4-O5 -52°; P2-C4-O5-H18 -60°; P2-C4-C6-Si7 -180°; C4-C6-Si7-C8 -40°,0.00
2,C1-P2-C4-O5 -56°; P2-C4-O5-H18 83°; P2-C4-C6-Si7 60°; C4-C6-Si7-C8 36°,0.19
3,C1-P2-C4-O5 -82°; P2-C4-O5-H18 -44°; P2-C4-C6-Si7 -179°; C4-C6-Si7-C8 -40°,0.28
4,C1-P2-C4-O5 163°; P2-C4-O5-H18 173°; P2-C4-C6-Si7 166°; C4-C6-Si7-C8 -72°,1.78

N#CC[C@@H](CO)C1CC1:

conformer,shape,energy above the lowest (kcal/mol)
1,C2-C3-C4-C5 -63°; C3-C4-C5-O6 -58°; C4-C5-O6-H15 173°; C3-C4-C7-C8 151°,0.00
2,C2-C3-C4-C5 60°; C3-C4-C5-O6 60°; C4-C5-O6-H15 -174°; C3-C4-C7-C8 81°,0.44
3,C2-C3-C4-C5 173°; C3-C4-C5-O6 -59°; C4-C5-O6-H15 -176°; C3-C4-C7-C8 156°,0.83
4,C2-C3-C4-C5 -66°; C3-C4-C5-O6 -58°; C4-C5-O6-H15 -77°; C3-C4-C7-C8 81°,1.00
5,C2-C3-C4-C5 53°; C3-C4-C5-O6 -81°; C4-C5-O6-H15 67°; C3-C4-C7-C8 81°,1.57

N#C[C@@H]1CCC[C@@H](C(N)=O)N1:

conformer,shape,energy above the lowest (kcal/mol)
1,C6-C7-C8-N9 155°; C7-C8-N9-H20 173°; C2 on C3 equatorial; C8 on C7 axial,0.00
2,C6-C7-C8-N9 152°; C7-C8-N9-H20 172°; C2 on C3 axial; C8 on C7 equatorial,0.63
3,C6-C7-C8-N9 -102°; C7-C8-N9-H20 -177°; C2 on C3 equatorial; C8 on C7 axial,4.33

N#C[C@@H]1CCC[C@H](C(N)=O)N1:

conformer,shape,energy above the lowest (kcal/mol)
1,C6-C7-C8-N9 -101°; C7-C8-N9-H20 7°; C2 on C3 equatorial; C8 on C7 equatorial,0.00
2,C6-C7-C8-N9 -148°; C7-C8-N9-H20 -4°; C2 on C3 equatorial; C8 on C7 equatorial,0.49
3,C6-C7-C8-N9 98°; C7-C8-N9-H20 16°; C2 on C3 equatorial; C8 on C7 equatorial,2.53
4,C6-C7-C8-N9 170°; C7-C8-N9-H20 -175°; C2 on C3 equatorial; C8 on C7 equatorial,4.63